Geometry, computed (gas phase, Å, at the energy minimum)

**C=CCC[C@@H](CC)CO, C8H16O**

25
C8H16O
C -0.65 0.21 -3.77
C -1.32 0.31 -2.62
C -0.94 -0.41 -1.36
C -0.61 0.56 -0.23
C -0.39 -0.11 1.12
C 0.71 -1.17 1.10
C 2.08 -0.67 0.66
C -0.13 0.96 2.17
O 0.01 0.33 3.44
H -0.95 0.77 -4.65
H 0.22 -0.42 -3.86
H -2.18 0.96 -2.57
H -0.10 -1.07 -1.56
H -1.78 -1.04 -1.04
H 0.27 1.14 -0.51
H -1.43 1.29 -0.13
H -1.32 -0.61 1.41
H 0.79 -1.59 2.11
H 0.40 -1.99 0.45
H 2.81 -1.48 0.68
H 2.06 -0.27 -0.36
H 2.45 0.12 1.32
H -0.97 1.66 2.18
H 0.78 1.52 1.91
H 0.16 1.01 4.10

Rotational constants (GHz): 2.991, 0.721, 0.635

**CC(=O)N[C@@H]1CCC[C@@H]1N(C)C, C9H18N2O**

30
C9H18N2O
C 0.42 0.23 -3.62
C 1.20 0.20 -2.32
O 2.41 0.36 -2.28
N 0.46 -0.02 -1.20
C 1.04 0.10 0.12
C 1.90 -1.11 0.48
C 0.88 -2.22 0.77
C -0.40 -1.50 1.24
C -0.10 0.01 1.15
N -1.27 0.81 0.78
C -2.34 0.63 1.74
C -0.93 2.22 0.70
H 0.41 1.25 -3.99
H -0.60 -0.12 -3.51
H 0.94 -0.39 -4.35
H -0.55 0.06 -1.25
H 1.61 1.03 0.19
H 2.46 -0.87 1.38
H 2.60 -1.34 -0.31
H 1.25 -2.93 1.50
H 0.67 -2.78 -0.15
H -0.69 -1.78 2.25
H -1.24 -1.73 0.58
H 0.31 0.36 2.11
H -3.20 1.23 1.44
H -2.66 -0.41 1.77
H -2.05 0.93 2.75
H -0.18 2.39 -0.07
H -0.53 2.60 1.66
H -1.82 2.79 0.45

Rotational constants (GHz): 1.258, 0.692, 0.538

**CC(=O)N[C@@H]1CCC[C@H]1N(C)C, C9H18N2O**

30
C9H18N2O
C -2.25 0.55 3.24
C -2.03 -0.22 1.96
O -2.90 -0.92 1.47
N -0.80 -0.08 1.39
C -0.53 -0.59 0.07
C -0.44 -2.11 -0.07
C 0.29 -2.29 -1.42
C 1.05 -0.96 -1.68
C 0.85 -0.15 -0.40
N 1.02 1.30 -0.42
C 0.16 2.00 -1.36
C 2.41 1.66 -0.64
H -2.64 -0.13 3.99
H -3.00 1.31 3.06
H -1.34 1.02 3.61
H -0.22 0.68 1.68
H -1.30 -0.24 -0.63
H -1.41 -2.59 -0.04
H 0.16 -2.49 0.75
H -0.43 -2.47 -2.22
H 0.96 -3.14 -1.40
H 0.62 -0.43 -2.53
H 2.11 -1.12 -1.90
H 1.55 -0.51 0.36
H 0.28 3.07 -1.21
H 0.39 1.78 -2.41
H -0.88 1.75 -1.17
H 2.53 2.74 -0.51
H 2.76 1.40 -1.65
H 3.04 1.16 0.09

Rotational constants (GHz): 1.271, 0.645, 0.486

**C1CC[C@@H]2OC[C@@H](NC[C@@H]3CCOC3)[C@@H]2C1, C13H23NO2**

39
C13H23NO2
C -2.17 -0.51 -3.24
C -3.41 -0.57 -2.36
C -3.06 -1.11 -0.98
C -1.93 -0.34 -0.33
O -2.38 0.97 0.02
C -1.23 1.79 0.17
C -0.03 1.04 -0.43
N 0.81 0.50 0.64
C 2.11 0.04 0.18
C 3.00 -0.38 1.34
C 2.30 -1.35 2.31
C 1.81 -0.43 3.45
O 2.24 0.89 3.14
C 3.35 0.78 2.27
C -0.71 -0.08 -1.22
C -1.12 0.40 -2.61
H -2.42 -0.14 -4.24
H -1.76 -1.52 -3.37
H -3.83 0.44 -2.26
H -4.18 -1.19 -2.82
H -3.93 -1.09 -0.32
H -2.75 -2.15 -1.07
H -1.60 -0.86 0.58
H -1.42 2.73 -0.35
H -1.05 2.00 1.23
H 0.55 1.69 -1.10
H 0.94 1.20 1.37
H 2.63 0.81 -0.42
H 1.96 -0.82 -0.48
H 3.91 -0.83 0.92
H 3.01 -2.08 2.69
H 1.48 -1.87 1.83
H 0.73 -0.41 3.53
H 2.24 -0.73 4.41
H 4.26 0.56 2.83
H 3.48 1.73 1.75
H -0.08 -0.97 -1.29
H -0.23 0.46 -3.24
H -1.53 1.41 -2.54

Rotational constants (GHz): 1.232, 0.260, 0.253

**C1CC[C@@H]2OC[C@@H](NC[C@H]3CCOC3)[C@H]2C1, C13H23NO2**

39
C13H23NO2
C 2.77 0.42 -2.83
C 3.77 -0.26 -1.90
C 3.26 -1.60 -1.36
C 1.92 -1.35 -0.71
O 1.28 -2.53 -0.26
C -0.09 -2.18 -0.06
C -0.39 -0.92 -0.92
N -0.65 0.23 -0.07
C -1.97 0.20 0.55
C -2.16 1.37 1.49
C -3.58 1.38 2.09
C -3.33 1.21 3.60
O -2.06 0.59 3.69
C -1.26 1.25 2.72
C 0.93 -0.76 -1.69
C 1.39 0.60 -2.19
H 3.16 1.39 -3.15
H 2.66 -0.18 -3.74
H 3.97 0.41 -1.05
H 4.72 -0.40 -2.42
H 3.97 -2.02 -0.65
H 3.14 -2.32 -2.17
H 2.05 -0.66 0.13
H -0.26 -1.94 0.99
H -0.70 -3.04 -0.34
H -1.23 -1.11 -1.60
H -0.59 1.07 -0.63
H -2.06 -0.73 1.13
H -2.77 0.18 -0.20
H -1.95 2.30 0.95
H -4.12 2.30 1.88
H -4.16 0.55 1.70
H -4.05 0.57 4.09
H -3.31 2.18 4.10
H -0.98 2.24 3.10
H -0.37 0.66 2.54
H 0.89 -1.45 -2.54
H 0.68 1.02 -2.91
H 1.47 1.29 -1.35

Rotational constants (GHz): 1.183, 0.231, 0.221

**C1CC[C@@H]2OC[C@H](NC[C@@H]3CCOC3)[C@@H]2C1, C13H23NO2**

39
C13H23NO2
C -1.98 2.28 0.91
C -2.40 3.24 -0.20
C -1.18 3.76 -0.94
C -0.29 2.65 -1.45
O -0.93 1.96 -2.53
C -0.38 0.65 -2.61
C 0.54 0.47 -1.40
N 0.49 -0.89 -0.89
C 1.51 -1.14 0.12
C 1.47 -2.58 0.59
C 0.19 -3.00 1.30
C 0.64 -4.23 2.06
O 2.01 -4.00 2.40
C 2.51 -2.90 1.65
C 0.02 1.54 -0.44
C -1.23 1.09 0.32
H -1.35 2.80 1.63
H -2.86 1.92 1.46
H -2.96 4.08 0.22
H -3.06 2.72 -0.90
H -1.47 4.38 -1.79
H -0.59 4.39 -0.27
H 0.66 3.08 -1.81
H -1.20 -0.08 -2.58
H 0.15 0.54 -3.56
H 1.57 0.75 -1.69
H 0.62 -1.54 -1.65
H 1.31 -0.49 0.98
H 2.52 -0.89 -0.24
H 1.63 -3.24 -0.27
H -0.11 -2.20 1.99
H -0.64 -3.19 0.62
H 0.09 -4.40 2.98
H 0.57 -5.12 1.44
H 2.65 -2.03 2.32
H 3.48 -3.16 1.24
H 0.79 1.87 0.26
H -1.89 0.55 -0.36
H -0.95 0.38 1.10

Rotational constants (GHz): 1.210, 0.231, 0.213